A relaxed molecule: computed positions (Å); atoms in the order of the SMILES, hydrogens last

32
C11H17NO2Si
C 2.015 0.294 0.206
C 0.558 0.534 0.521
C -0.234 -0.750 0.748
C -0.393 -1.537 -0.523
C 0.358 -2.681 -0.780
C 0.226 -3.381 -1.973
C -0.666 -2.946 -2.952
N -0.850 -3.678 -4.129
C -1.427 -1.801 -2.702
C -1.289 -1.112 -1.506
O 0.535 1.325 1.734
C -0.558 2.082 1.926
O -1.493 2.127 1.163
C -0.437 2.894 3.177
Si 0.354 4.567 2.834
H 2.497 -0.236 1.027
H 2.534 1.237 0.049
H 2.102 -0.310 -0.696
H 0.077 1.116 -0.264
H -1.214 -0.478 1.140
H 0.278 -1.348 1.505
H 1.059 -3.035 -0.035
H 0.814 -4.273 -2.145
H -0.049 -4.223 -4.401
H -1.193 -3.132 -4.902
H -2.137 -1.459 -3.444
H -1.891 -0.230 -1.327
H -1.435 3.059 3.581
H 0.172 2.368 3.908
H 0.471 5.301 4.108
H 1.696 4.373 2.255
H -0.482 5.337 1.896

Bonds of each atom but hydrogen, with their lengths:
C1: C2 1.510, H16 1.090, H17 1.088, H18 1.089
C2: C1 1.510, C3 1.526, O11 1.448, H19 1.089
C3: C2 1.526, C4 1.503, H20 1.090, H21 1.092
C4: C3 1.503, C5 1.392, C10 1.396
C5: C4 1.392, C6 1.389, H22 1.082
C6: C5 1.389, C7 1.394, H23 1.082
C7: C6 1.394, N8 1.398, C9 1.397
N8: C7 1.398, H24 1.006, H25 1.007
C9: C7 1.397, C10 1.387, H26 1.082
C10: C4 1.396, C9 1.387, H27 1.083
O11: C2 1.448, C12 1.343
C12: O11 1.343, O13 1.208, C14 1.496
O13: C12 1.208
C14: C12 1.496, Si15 1.882, H28 1.089, H29 1.087
Si15: C14 1.882, H30 1.475, H31 1.474, H32 1.474

Double bond: C12=O13
Aromatic bonds: C4:C5, C4:C10, C5:C6, C6:C7, C7:C9, C9:C10

C2 [C@@H]: H19, C3, O11 clockwise seen from C1

SMILES: C[C@@H](Cc1ccc(N)cc1)OC(=O)C[SiH3]